# Computed isomers (gas phase, 298.15 K)

## C8H12N4O2S2 (±0.011 eV)

| isomer | ΔH relative to the lowest isomer listed (eV) |
| --- | --- |
| CCO[C@@H]1CS[C@@H](C(=O)Nc2csnn2)N1 | 0.025 |
| CCO[C@@H]1CS[C@H](C(=O)Nc2csnn2)N1 | 0.000 |

## C13H15N (±0.03 eV)

| isomer | ΔH relative to the lowest isomer listed (eV) |
| --- | --- |
| CC#CC/C(Cc1ccccc1)=N\C | 1.734 |
| N#Cc1ccc(CCCC2CC2)cc1 | 0.584 |
| CC(C)(C)/C=C/c1ccc(C#N)cc1 | 0.000 |
| CC#CC/C(=N\C)c1ccc(C)cc1 | 1.620 |

## C4H7BrO4S (±0.02 eV)

| isomer | ΔH relative to the lowest isomer listed (eV) |
| --- | --- |
| CS(=O)(=O)COC(=O)CBr | 0.146 |
| CS(=O)(=O)CC(=O)OCBr | 0.000 |

## C11H12ClNO2 (±0.011 eV)

| isomer | ΔH relative to the lowest isomer listed (eV) |
| --- | --- |
| Nc1ccc([C@@H]2COC(=O)[C@H]2CCl)cc1 | 0.002 |
| Nc1ccc([C@@H]2COC(=O)[C@@H]2CCl)cc1 | 0.000 |

## C14H26O (±0.011 eV)

| isomer | ΔH relative to the lowest isomer listed (eV) |
| --- | --- |
| CC(C)(C)[C@@H]1CCC[C@@H]2OCCCC[C@@H]21 | 0.000 |
| CC(C)(C)[C@@H]1CCC[C@H]2OCCCC[C@@H]12 | 0.096 |
| CC(C)(C)[C@@H]1CCC[C@H]2OCCCC[C@H]12 | 0.238 |
| CC(C)(C)[C@@H]1CCC[C@@H]2OCCCC[C@H]21 | 0.135 |

## C5H12N2O (±0.008 eV)

| isomer | ΔH relative to the lowest isomer listed (eV) |
| --- | --- |
| C/N=C(/CN)COC | 0.000 |
| C/N=C(\CN)COC | 0.028 |

## C10H7FO4 (±0.03 eV)

| isomer | ΔH relative to the lowest isomer listed (eV) |
| --- | --- |
| O=C(O)CC(=O)C(=O)c1ccc(F)cc1 | 0.000 |
| CC(=O)OC(=O)C(=O)c1ccc(F)cc1 | 0.048 |

## C6H8FNO4 (±0.01 eV)

| isomer | ΔH relative to the lowest isomer listed (eV) |
| --- | --- |
| CC(=O)O/C=N\OC(=O)CCF | 0.000 |
| CC(=O)O/C=N/OC(=O)CCF | 0.052 |